## Conformers, computed (isolated molecules, atoms numbered as in the SMILES, hydrogens last, ±0.1 kcal/mol)

### O=C[C@](Br)(NO)c1cccc(C(F)(F)F)c1

conformer: shape, energy above the lowest (kcal/mol)
1: O1-C2-C3-Br4 124°; C2-C3-N5-O6 61°; C3-N5-O6-H19 -92°; C2-C3-C7-C8 68°; C10-C11-C12-F13 -12°; hydrogen bond O6-H···O1 2.28 Å, 0.00
2: O1-C2-C3-Br4 124°; C2-C3-N5-O6 61°; C3-N5-O6-H19 -92°; C2-C3-C7-C8 -108°; C10-C11-C12-F13 -104°; hydrogen bond O6-H···O1 2.27 Å, 0.13
3: O1-C2-C3-Br4 107°; C2-C3-N5-O6 165°; C3-N5-O6-H19 121°; C2-C3-C7-C8 -84°; C10-C11-C12-F13 -102°, 0.31
4: O1-C2-C3-Br4 -30°; C2-C3-N5-O6 58°; C3-N5-O6-H19 54°; C2-C3-C7-C8 108°; C10-C11-C12-F13 177°, 1.97
5: O1-C2-C3-Br4 -108°; C2-C3-N5-O6 168°; C3-N5-O6-H19 115°; C2-C3-C7-C8 -84°; C10-C11-C12-F13 -108°, 2.79

### C=C(C)CC(=S)OCO

1: C1-C2-C4-C5 114°; C2-C4-C5-S6 -89°; C4-C5-O7-C8 -179°; C5-O7-C8-O9 71°; O7-C8-O9-H19 -77°, 0.00
2: C1-C2-C4-C5 -110°; C2-C4-C5-S6 94°; C4-C5-O7-C8 175°; C5-O7-C8-O9 72°; O7-C8-O9-H19 -76°, 0.36
3: C1-C2-C4-C5 3°; C2-C4-C5-S6 99°; C4-C5-O7-C8 180°; C5-O7-C8-O9 -71°; O7-C8-O9-H19 77°, 0.47
4: C1-C2-C4-C5 6°; C2-C4-C5-S6 -101°; C4-C5-O7-C8 -175°; C5-O7-C8-O9 -73°; O7-C8-O9-H19 76°, 0.69
5: C1-C2-C4-C5 112°; C2-C4-C5-S6 107°; C4-C5-O7-C8 177°; C5-O7-C8-O9 180°; O7-C8-O9-H19 70°, 3.20

19
C=C(C)CC(=S)OCO conformer 1, 0.00 kcal/mol
C -2.7031 0.3012 0.5906
C -1.6101 0.1759 -0.1628
C -1.3534 -1.0210 -1.0277
C -0.5616 1.2656 -0.1724
C 0.7310 0.7780 0.4273
S 1.0734 0.8683 2.0263
O 1.5125 0.2424 -0.5036
C 2.7829 -0.3026 -0.0782
O 2.6369 -1.4626 0.6437
H -3.4627 -0.4680 0.6005
H -2.8607 1.1699 1.2142
H -1.2112 -0.7211 -2.0672
H -2.1855 -1.7193 -0.9768
H -0.4448 -1.5408 -0.7220
H -0.3623 1.5764 -1.2000
H -0.9096 2.1160 0.4067
H 3.2923 0.4822 0.4805
H 3.2900 -0.5381 -1.0057
H 2.3460 -1.2025 1.5269

19
C=C(C)CC(=S)OCO conformer 2, 0.36 kcal/mol
C -1.1951 -2.4950 0.4305
C -0.9200 -1.2130 0.6751
C -0.2776 -0.7542 1.9492
C -1.2630 -0.1533 -0.3474
C -0.0242 0.4243 -0.9807
S 0.6171 -0.1342 -2.3797
O 0.4715 1.4085 -0.2398
C 1.7230 2.0017 -0.6605
O 1.5825 2.7819 -1.7814
H -1.6550 -2.8050 -0.4972
H -0.9610 -3.2620 1.1557
H -0.8980 -0.0049 2.4436
H -0.1293 -1.5892 2.6299
H 0.6883 -0.2862 1.7585
H -1.8793 -0.5832 -1.1309
H -1.8033 0.6638 0.1353
H 1.9988 2.6408 0.1694
H 2.4285 1.1825 -0.8011
H 1.4962 2.1768 -2.5287

19
C=C(C)CC(=S)OCO conformer 3, 0.47 kcal/mol
C -0.8678 1.4791 -0.4619
C 0.3946 1.2059 -0.7892
C 1.2919 2.2097 -1.4488
C 1.0568 -0.1324 -0.5451
C 0.1439 -1.1700 0.0336
S -0.5901 -2.3299 -0.8613
O 0.0036 -0.9977 1.3419
C -0.8554 -1.9186 2.0513
O -2.1840 -1.7310 1.7528
H -1.2849 2.4548 -0.6683
H -1.5133 0.7564 0.0167
H 2.1848 2.3870 -0.8466
H 0.7794 3.1576 -1.5945
H 1.6281 1.8445 -2.4208
H 1.4505 -0.5088 -1.4885
H 1.8972 0.0131 0.1390
H -0.6998 -1.6698 3.0937
H -0.5077 -2.9237 1.8125
H -2.3279 -2.1262 0.8835

19
C=C(C)CC(=S)OCO conformer 4, 0.69 kcal/mol
C 0.7524 -0.0961 1.7570
C 0.9639 -0.9448 0.7522
C 2.0912 -1.9330 0.7570
C 0.0884 -1.0229 -0.4784
C -0.9638 0.0423 -0.5548
S -2.5392 -0.2069 -0.1819
O -0.4337 1.1946 -0.9436
C -1.2935 2.3559 -0.9702
O -2.1978 2.3182 -2.0036
H -0.0685 0.6072 1.7545
H 1.4046 -0.0924 2.6188
H 2.7497 -1.7708 -0.0980
H 1.7099 -2.9526 0.6786
H 2.6801 -1.8537 1.6675
H 0.7225 -0.9344 -1.3645
H -0.3966 -1.9976 -0.5103
H -1.7726 2.4162 0.0074
H -0.6128 3.1808 -1.1410
H -2.8845 1.6902 -1.7466

### CCOC[Si](C)(C)C

1: C1-C2-O3-C4 180°; C2-O3-C4-Si5 180°; O3-C4-Si5-C6 60°, 0.00
2: C1-C2-O3-C4 76°; C2-O3-C4-Si5 177°; O3-C4-Si5-C6 61°, 1.20
3: C1-C2-O3-C4 71°; C2-O3-C4-Si5 172°; O3-C4-Si5-C6 57°, 1.22
4: C1-C2-O3-C4 -177°; C2-O3-C4-Si5 100°; O3-C4-Si5-C6 -180°, 2.37

### COc1ccc([C@H]2C[N@]2F)cc1

1: C1-O2-C3-C4 0°; C5-C6-C7-C8 -116°, 0.00
2: C1-O2-C3-C4 0°; C5-C6-C7-C8 -130°, 0.04

### OCCn1nnnc1/C=C/c1cnc2sncc2c1

1: H20-O1-C2-C3 -167°; O1-C2-C3-N4 68°; C2-C3-N4-N5 91°; N7-C8-C9-C10 8°; C9-C10-C11-C12 12°, 0.00
2: H20-O1-C2-C3 67°; O1-C2-C3-N4 -71°; C2-C3-N4-N5 24°; N7-C8-C9-C10 -3°; C9-C10-C11-C12 -12°; hydrogen bond O1-H···N5 2.14 Å, 0.15
3: H20-O1-C2-C3 165°; O1-C2-C3-N4 -69°; C2-C3-N4-N5 -91°; N7-C8-C9-C10 -9°; C9-C10-C11-C12 167°, 0.25
4: H20-O1-C2-C3 -67°; O1-C2-C3-N4 71°; C2-C3-N4-N5 -24°; N7-C8-C9-C10 4°; C9-C10-C11-C12 -169°; hydrogen bond O1-H···N5 2.14 Å, 0.51

### OCCn1nnnc1/C=C\c1cnc2sncc2c1

1: H20-O1-C2-C3 -60°; O1-C2-C3-N4 73°; C2-C3-N4-N5 -41°; N7-C8-C9-C10 -127°; C9-C10-C11-C12 -144°; hydrogen bond O1-H···N5 2.13 Å, 0.00
2: H20-O1-C2-C3 167°; O1-C2-C3-N4 -67°; C2-C3-N4-N5 -85°; N7-C8-C9-C10 -35°; C9-C10-C11-C12 -160°, 0.35
3: H20-O1-C2-C3 -61°; O1-C2-C3-N4 74°; C2-C3-N4-N5 -39°; N7-C8-C9-C10 -132°; C9-C10-C11-C12 38°; hydrogen bond O1-H···N5 2.13 Å, 0.87
4: H20-O1-C2-C3 166°; O1-C2-C3-N4 -65°; C2-C3-N4-N5 -78°; N7-C8-C9-C10 -118°; C9-C10-C11-C12 -147°, 1.06